## Calculated geometry and vibrations (isolated molecules, Å, at the energy minimum)

### CC(=O)N1CCC[C@@H](O[C@H]2N[C@@H](OC(F)(F)F)[C@H]3CCCC[C@@H]32)C1, C16H25F3N2O3

Harmonic vibrations (cm^-1): 18, 26, 35, 40, 47, 62, 75, 90, 99, 138, 157, 176, 185, 202, 223, 249, 293, 312, 333, 346, 365, 367, 388, 411, 419, 433, 441, 447, 473, 479, 498, 525, 533, 554, 602, 605, 616, 627, 644, 673, 700, 758, 777, 816, 838, 856, 868, 873, 886, 900, 912, 941, 960, 960, 966, 985, 989, 998, 1030, 1053, 1058, 1072, 1072, 1075, 1084, 1104, 1115, 1136, 1146, 1152, 1161, 1172, 1173, 1187, 1195, 1234, 1240, 1246, 1256, 1266, 1277, 1293, 1297, 1314, 1317, 1319, 1337, 1339, 1341, 1346, 1372, 1375, 1376, 1379, 1387, 1391, 1393, 1400, 1407, 1414, 1420, 1424, 1431, 1466, 1473, 1483, 1489, 1492, 1493, 1493, 1498, 1499, 1501, 1509, 1515, 1721, 2992, 3015, 3018, 3023, 3024, 3026, 3027, 3027, 3038, 3039, 3043, 3046, 3052, 3078, 3080, 3082, 3083, 3091, 3094, 3107, 3125, 3152, 3154, 3172, 3628
Zero-point energy: 261.1 kcal/mol
Entropy at 298.15 K (vibrations below 60 cm^-1 counted as 60): 651.7 J/(mol K)
Rotational constants (GHz): 0.291, 0.190, 0.136

49
C16H25F3N2O3
H -1.606 -0.998 -4.374
H -0.502 4.001 -3.105
C 0.011 -0.542 -1.538
H 0.764 2.883 -3.648
H -0.713 -2.378 -2.331
H 0.257 -3.247 1.045
C 0.693 -1.151 1.330
H -0.309 -0.825 1.030
H 2.581 -1.396 0.299
N -0.903 0.708 -3.424
C -0.108 2.996 -3.005
F 1.098 3.466 0.376
H -0.606 -1.669 4.960
H -1.339 -2.011 -0.730
H -0.349 -3.632 3.456
H 1.069 0.896 -2.731
H 0.701 -0.614 -3.562
H 2.170 1.729 2.101
O 0.182 1.803 1.547
H 0.208 2.837 -1.975
C -1.097 -1.572 -1.699
C 0.107 -1.634 4.135
C 0.614 -2.578 1.829
N 1.859 0.604 0.352
C -1.212 2.040 -3.396
O 1.211 -1.174 -1.101
H 1.074 -1.946 4.542
C 1.444 1.065 1.637
F -0.892 3.643 1.192
H -2.771 -0.204 -1.673
C -1.965 -0.260 -3.652
H 0.590 0.464 4.399
H -0.748 0.171 3.297
C 0.229 -0.200 3.612
H 2.720 0.981 -0.003
H -3.091 -1.711 -2.524
H -1.331 -2.380 2.718
H 2.155 -0.561 2.758
H -0.289 0.234 -0.828
C -2.333 -0.948 -2.343
F 0.830 3.711 2.488
H 1.615 -2.919 2.115
C -0.315 -2.622 3.045
O -2.324 2.449 -3.691
H -2.810 0.271 -4.078
C 0.304 3.121 1.402
C 0.308 0.136 -2.870
C 1.651 -0.830 0.190
C 1.171 -0.207 2.425

### CC(=O)/C=C/C=C\C=C/OC(F)(F)F, C9H9F3O2

Harmonic vibrations (cm^-1): 15, 26, 41, 49, 99, 103, 119, 148, 174, 178, 225, 344, 355, 380, 434, 446, 517, 529, 589, 610, 626, 629, 667, 752, 762, 804, 872, 898, 915, 928, 966, 988, 1022, 1024, 1046, 1111, 1172, 1207, 1215, 1252, 1273, 1280, 1302, 1322, 1338, 1394, 1404, 1473, 1480, 1484, 1618, 1658, 1704, 1750, 3042, 3110, 3163, 3164, 3167, 3180, 3193, 3213, 3235
Zero-point energy: 104.6 kcal/mol
Entropy at 298.15 K (vibrations below 60 cm^-1 counted as 60): 511.7 J/(mol K)
Rotational constants (GHz): 2.630, 0.167, 0.161

23
C9H9F3O2
C -1.567 0.267 0.596
H 4.762 0.323 -2.540
H 5.373 1.720 -1.620
C -0.916 -0.959 0.189
H 5.305 0.097 -0.887
C 2.523 -0.097 -0.902
H -3.311 1.248 1.339
H -1.031 1.204 0.560
F -5.561 0.207 0.883
C 0.351 -1.056 -0.272
O 3.037 2.208 -0.813
H 0.721 -2.039 -0.539
C 1.265 0.046 -0.447
H 2.913 -1.074 -1.159
O -3.597 -0.814 1.105
F -4.825 -0.198 2.854
F -5.437 -1.827 1.584
C 4.807 0.797 -1.559
H 0.945 1.053 -0.209
C -2.827 0.334 1.033
C -4.840 -0.654 1.602
C 3.413 1.079 -1.064
H -1.503 -1.863 0.268